Computed conformers (isolated molecules, atoms numbered as in the SMILES, hydrogens last, from a machine-learned potential, ±0.4 kJ/mol):

COC(=O)[C@H]1CC[C@H]2O[C@@]2(SC)C[C@@H]1O

conformer	shape	energy above the lowest (kJ/mol)
1	C1-O2-C3-O4 -1°; O2-C3-C5-C6 -101°; O9-C10-S11-C12 72°; C13-C14-O15-H31 168°	0.00
2	C1-O2-C3-O4 -1°; O2-C3-C5-C6 41°; O9-C10-S11-C12 74°; C13-C14-O15-H31 172°; hydrogen bond O15-H···O4 2.10 Å	0.27
3	C1-O2-C3-O4 -1°; O2-C3-C5-C6 49°; O9-C10-S11-C12 75°; C13-C14-O15-H31 169°; hydrogen bond O15-H···O4 2.15 Å	0.40
4	C1-O2-C3-O4 -1°; O2-C3-C5-C6 178°; O9-C10-S11-C12 71°; C13-C14-O15-H31 -174°	3.23
5	C1-O2-C3-O4 -1°; O2-C3-C5-C6 157°; O9-C10-S11-C12 73°; C13-C14-O15-H31 -150°	5.10

COC(=O)[C@H]1CC[C@@H]2OCCCC[C@H]2C1

conformer	shape	energy above the lowest (kJ/mol)
1	C1-O2-C3-O4 1°; O2-C3-C5-C6 77°; C3 on C5 equatorial; O9 on C8 equatorial; C13 on C14 equatorial	0.00
2	C1-O2-C3-O4 -1°; O2-C3-C5-C6 157°; C3 on C5 equatorial; O9 on C8 equatorial; C13 on C14 equatorial	0.05
3	C1-O2-C3-O4 0°; O2-C3-C5-C6 -63°; C3 on C5 equatorial; O9 on C8 equatorial; C13 on C14 equatorial	2.85
4	C1-O2-C3-O4 0°; O2-C3-C5-C6 9°; C3 on C5 equatorial; O9 on C8 equatorial; C13 on C14 equatorial	4.47
5	C1-O2-C3-O4 1°; O2-C3-C5-C6 -42°; C3 on C5 equatorial; O9 on C8 equatorial; C13 on C14 equatorial	5.19

COC(=O)[C@H]1CC[C@@H]2OCCCC[C@@H]2C1

conformer	shape	energy above the lowest (kJ/mol)
1	C1-O2-C3-O4 1°; O2-C3-C5-C6 79°; C3 on C5 equatorial; O9 on C8 equatorial; C13 on C14 axial	0.00
2	C1-O2-C3-O4 -1°; O2-C3-C5-C6 159°; C3 on C5 equatorial; O9 on C8 equatorial; C13 on C14 axial	0.00
3	C1-O2-C3-O4 -1°; O2-C3-C5-C6 151°	0.95
4	C1-O2-C3-O4 -1°; O2-C3-C5-C6 -72°; C3 on C5 equatorial; O9 on C8 equatorial; C13 on C14 axial	3.09
5	C1-O2-C3-O4 -1°; O2-C3-C5-C6 161°; C3 on C5 equatorial; O9 on C8 equatorial; C13 on C14 axial	4.09

COC(=O)[C@H]1CCC[C@H](C(=O)N[C@H]2CC[C@H]3[C@H](C2)C[C@H]3O)N1C=O

conformer	shape	energy above the lowest (kJ/mol)
1	C1-O2-C3-O4 1°; O2-C3-C5-C6 59°; C8-C9-C10-O11 -15°; C9-C10-N12-C13 175°; C10-N12-C13-C14 150°; N12 on C13 equatorial; C20 on C16 equatorial; C19 on C17 equatorial; hydrogen bond N12-H···O24 2.01 Å	0.00
2	C1-O2-C3-O4 0°; O2-C3-C5-C6 -146°; C8-C9-C10-O11 -11°; C9-C10-N12-C13 177°; C10-N12-C13-C14 -65°; N12 on C13 equatorial; C20 on C16 equatorial; C19 on C17 equatorial; hydrogen bond N12-H···O24 1.97 Å	7.53
3	C1-O2-C3-O4 2°; O2-C3-C5-C6 -58°; C8-C9-C10-O11 -18°; C9-C10-N12-C13 172°; C10-N12-C13-C14 158°; N12 on C13 equatorial; C20 on C16 equatorial; C19 on C17 equatorial; hydrogen bond N12-H···O24 2.05 Å	8.08
4	C1-O2-C3-O4 3°; O2-C3-C5-C6 -107°; C8-C9-C10-O11 37°; C9-C10-N12-C13 178°; C10-N12-C13-C14 154°; N12 on C13 equatorial; C20 on C16 equatorial; C19 on C17 equatorial	10.78
5	C1-O2-C3-O4 -1°; O2-C3-C5-C6 80°; C8-C9-C10-O11 39°; C9-C10-N12-C13 -178°; C10-N12-C13-C14 -65°; N12 on C13 equatorial; C20 on C16 equatorial; C19 on C17 equatorial	12.14

COC(=O)[C@H]1CCC[C@H](C(=O)N[C@H]2CC[C@H]3[C@@H](C2)C[C@H]3O)N1C=O

conformer	shape	energy above the lowest (kJ/mol)
1	C1-O2-C3-O4 0°; O2-C3-C5-C6 59°; C8-C9-C10-O11 -15°; C9-C10-N12-C13 175°; C10-N12-C13-C14 158°; hydrogen bond N12-H···O24 2.00 Å	0.00
2	C1-O2-C3-O4 -1°; O2-C3-C5-C6 70°; C8-C9-C10-O11 92°; C9-C10-N12-C13 -179°; C10-N12-C13-C14 83°	7.74
3	C1-O2-C3-O4 -1°; O2-C3-C5-C6 -152°; C8-C9-C10-O11 51°; C9-C10-N12-C13 -173°; C10-N12-C13-C14 110°	14.74
4	C1-O2-C3-O4 1°; O2-C3-C5-C6 86°; C8-C9-C10-O11 -82°; C9-C10-N12-C13 177°; C10-N12-C13-C14 -60°	16.74
5	C1-O2-C3-O4 0°; O2-C3-C5-C6 -142°; C8-C9-C10-O11 -10°; C9-C10-N12-C13 176°; C10-N12-C13-C14 162°; hydrogen bond N12-H···O24 1.97 Å	20.74

COC(=O)[C@H]1CCC[C@H](C(=O)N[C@H]2CC[C@@H]3[C@H](C2)C[C@H]3O)N1C=O

conformer	shape	energy above the lowest (kJ/mol)
1	C1-O2-C3-O4 2°; O2-C3-C5-C6 102°; C8-C9-C10-O11 -18°; C9-C10-N12-C13 176°; C10-N12-C13-C14 78°; hydrogen bond N12-H···O24 2.05 Å	0.00
2	C1-O2-C3-O4 5°; O2-C3-C5-C6 9°; C8-C9-C10-O11 47°; C9-C10-N12-C13 178°; C10-N12-C13-C14 156°	9.72
3	C1-O2-C3-O4 0°; O2-C3-C5-C6 61°; C8-C9-C10-O11 -13°; C9-C10-N12-C13 173°; C10-N12-C13-C14 164°; hydrogen bond N12-H···O24 1.99 Å	9.96
4	C1-O2-C3-O4 0°; O2-C3-C5-C6 59°; C8-C9-C10-O11 -14°; C9-C10-N12-C13 174°; C10-N12-C13-C14 157°; hydrogen bond N12-H···O24 2.01 Å	12.41
5	C1-O2-C3-O4 -1°; O2-C3-C5-C6 69°; C8-C9-C10-O11 91°; C9-C10-N12-C13 179°; C10-N12-C13-C14 77°	15.52